Bonds broken and formed (computed, isolated molecules, 298.15 K, bond dissociation enthalpies in kJ/mol, from a machine-learned potential, ±1.9 kJ/mol)

OCCN=CCF + N -> NCCN=CCF + O
Broken: C-O in OCCN=CCF 401.9, N-H in N 448.6
Formed: C-N in NCCN=CCF 364.9, O-H in O 496.4
ΔH = 850.5 - 861.3 = -10.8 kJ/mol